# Computed enthalpies of homolysis of COC(=O)C1CCC(S(C)(=O)=O)C1 (gas phase, 298.15 K, ±0.6 kcal/mol)

bond,radicals formed,enthalpy of homolysis (kcal/mol)
C-O,[CH3] + CS(=O)(=O)C1CCC(C([O])=O)C1,88.3
C-O,C[O] + CS(=O)(=O)C1CCC([C]=O)C1,100.7
C-C,CO[C]=O + CS(=O)(=O)C1C[CH]CC1,92.4
C-S,COC(=O)C1C[CH]CC1 + C[S](=O)=O,71.2
C-S,COC(=O)C1CCC([S](=O)=O)C1 + [CH3],71.6
C-H,[CH2]OC(=O)C1CCC(S(C)(=O)=O)C1 + [H],99.5
C-H,COC(=O)[C]1CCC(S(C)(=O)=O)C1 + [H],90.8
C-H,COC(=O)C1[CH]CC(S(C)(=O)=O)C1 + [H],97.6
C-H,COC(=O)C1C[CH]C(S(C)(=O)=O)C1 + [H],97.1
C-H,COC(=O)C1CC[C](S(C)(=O)=O)C1 + [H],96.0
C-H,[CH2]S(=O)(=O)C1CCC(C(=O)OC)C1 + [H],104.3
C-H,COC(=O)C1[CH]C(S(C)(=O)=O)CC1 + [H],97.3